Computed geometry (gas phase, Å, at the energy minimum)

26
C9H11BO3S2
C 0.54 1.18 0.73
S 3.12 -0.06 -2.06
H -1.58 -1.43 2.44
H -1.12 2.38 2.40
H -1.90 -1.50 -2.94
H 2.05 3.34 2.79
O 1.13 -1.86 -3.38
C 1.61 0.05 -1.19
H -1.39 -2.84 -1.91
H 2.69 -0.95 -2.97
H 2.56 1.46 0.11
H -2.60 -0.40 3.46
S -2.14 0.66 1.40
C -0.69 -0.39 -0.63
H -1.63 -0.90 -0.82
O 2.01 2.68 2.09
B 0.74 2.25 1.88
C -1.74 -0.42 2.79
C 0.41 -0.63 -1.47
C -0.65 0.48 0.44
H -1.05 -2.89 -3.65
C -1.12 -2.25 -2.79
O -0.26 2.75 2.65
C 0.23 -1.59 -2.60
H -0.87 -0.06 3.33
C 1.64 0.94 -0.10

Structure: CSc1cc(C(C)=O)c(S)cc1B(O)O

15
C7H4F4
F -0.14 2.91 -0.59
C 0.41 2.14 0.38
C -0.22 -1.53 0.93
F -0.13 2.53 1.56
H -0.50 -3.08 -0.54
C -0.00 -0.19 1.20
H 0.06 0.16 2.22
F -0.30 -1.57 -2.65
C -0.33 -2.03 -0.36
H 0.10 0.90 -2.03
C 0.02 0.23 -1.19
C -0.20 -1.12 -1.39
C 0.12 0.68 0.12
H 1.47 2.36 0.41
F -0.35 -2.38 1.95

Structure: Fc1cc(F)cc(C(F)F)c1

24
C7H12N2O3
H 1.92 -0.85 -0.42
H -0.67 1.72 1.54
H -1.94 -2.64 0.76
C -0.92 0.34 -3.04
N -0.10 0.71 -0.79
C 0.23 0.58 -2.10
O 1.20 -0.99 1.52
O 1.39 0.64 -2.48
H 0.96 1.66 2.25
C 0.07 -0.28 2.01
H -1.07 0.71 -0.51
O -2.25 -0.21 1.32
C -1.23 -0.87 1.45
H 2.80 0.09 0.80
C 1.82 -0.23 0.47
C 0.26 1.17 1.57
H 1.51 1.84 -0.11
N -1.15 -2.19 1.17
H -0.76 -0.62 -3.53
H -0.24 -2.62 1.15
C 0.92 0.98 0.21
H -1.89 0.33 -2.54
H -0.91 1.11 -3.81
H 0.03 -0.39 3.09

Structure: CC(=O)N[C@@H]1CO[C@H](C(N)=O)C1

38
C14H14BN5O4
C -0.32 -0.92 -3.03
C -2.82 2.26 4.46
H -3.69 0.68 -2.90
H 3.13 -2.73 -2.77
C -1.65 -0.30 -2.95
H 0.20 -0.43 -3.86
H 3.86 -0.44 -2.60
C -2.54 0.00 1.77
H 2.55 -0.03 -3.70
C 2.86 -0.72 -2.91
H 3.36 -2.17 -4.27
C 0.10 -0.54 -0.51
C 0.50 -0.68 -1.80
N -3.99 1.65 4.63
H 0.46 -2.72 -3.47
N -0.46 -2.37 -3.25
B 3.61 -0.19 0.34
C 1.93 -0.59 -1.74
N -2.08 1.80 3.42
O 1.13 -0.36 0.33
C -2.39 3.30 5.33
O 4.79 -0.26 -0.34
C -1.40 0.17 1.09
H 2.74 0.05 2.06
C -2.01 4.19 6.05
O -1.13 -0.63 0.02
H 5.54 -0.12 0.26
N 2.76 -2.08 -3.45
N -3.98 0.75 3.62
O 3.62 0.03 1.68
H -1.05 -2.52 -4.06
H -3.24 -0.77 1.47
C -2.73 0.22 -2.93
C -2.84 0.84 2.91
H -4.76 0.13 3.49
H -0.67 0.92 1.36
H -1.68 4.97 6.69
C 2.29 -0.39 -0.44

Structure: C#Cc1n[nH]c(/C=C/Oc2oc(B(O)O)c(CN)c2[C@@H](N)C#C)n1

31
C15H14O2
C 2.58 -0.33 0.22
H -2.83 1.22 3.31
H -1.28 -0.15 1.98
C -2.58 -0.23 0.27
C -4.35 1.28 1.80
O -0.23 -1.98 0.84
H 4.92 1.87 -1.93
C -4.71 0.87 0.52
H 1.97 -0.98 0.82
C 3.33 0.43 -1.94
H 5.08 1.94 0.54
C -0.42 -1.09 -0.24
C 2.47 -0.36 -1.18
H -5.67 1.14 0.11
H -0.36 -2.15 -2.14
C 1.49 -1.20 -1.88
C 0.25 -1.54 -1.49
C 4.36 1.30 0.06
H -0.39 -2.87 0.52
H 3.26 0.40 -3.02
C -3.83 0.12 -0.25
H 1.81 -1.56 -2.86
C 3.52 0.49 0.83
O -1.79 -0.97 -0.57
C -3.11 0.92 2.31
H -0.04 -0.13 0.11
H -4.08 -0.20 -1.25
C -2.22 0.16 1.55
C 4.26 1.26 -1.33
H -5.04 1.87 2.39
H 3.60 0.50 1.90

Structure: O[C@@H](/C=C\c1ccccc1)Oc1ccccc1

27
C11H16
H 2.08 -0.61 -3.74
H -3.74 1.05 0.91
C -1.56 -0.51 0.47
C -3.05 -0.28 2.54
H 1.84 2.36 -1.89
C 2.10 0.08 -0.34
C -3.13 1.02 1.80
H 2.84 -1.37 1.17
C 2.25 -0.74 -2.68
C 2.15 -1.24 0.35
H 0.89 0.16 1.51
H 1.99 -2.12 -0.25
H -1.03 0.57 2.29
H -0.28 -1.27 -0.99
C 1.90 0.21 -1.81
H 1.16 1.56 -3.32
C -1.87 0.19 1.72
H 2.71 -1.66 -2.35
H -3.10 1.93 2.36
H 0.27 1.59 -1.79
H -2.42 -0.86 -0.09
C -0.34 -0.74 -0.04
H -3.61 -1.12 2.15
C 1.26 1.50 -2.24
H -2.96 -0.25 3.61
H 2.71 0.87 0.09
C 0.95 -0.35 0.56

Structure: C=C(C)[C@@H]1C[C@@H]1/C=C\C1CC1